Deprotonation enthalpies (computed, gas phase, 298.15 K, from a machine-learned potential, ±0.4 kcal/mol)

OB(O)CC=CS

| ion formed | atom | deprotonation enthalpy (kcal/mol) |
| --- | --- | --- |
| OB(O)CC=C[S-] | S | 332.3 |
| [O-]B(O)CC=CS | O | 354.5 |

OB(O)CC=C[SiH3]

| ion formed | atom | deprotonation enthalpy (kcal/mol) |
| --- | --- | --- |
| [O-]B(O)CC=C[SiH3] | O | 352.8 |

OC=CCC(F)(F)F

| ion formed | atom | deprotonation enthalpy (kcal/mol) |
| --- | --- | --- |
| [O-]C=CCC(F)(F)F | O | 345.1 |